# Computed electron affinities of radicals (isolated molecules, 298.15 K, ±2 kJ/mol)

radical: anion | electron affinity (kJ/mol)
[CH2]C(=O)C1CCCCS1: [CH2-]C(=O)C1CCCCS1 | 197.6
[O]P(=O)(O)OC1CCCC(c2ccccc2)C1: O=P([O-])(O)OC1CCCC(c2ccccc2)C1 | 434.3
O=C1[CH]C([N+](=O)[O-])CO1: O=C1[CH-]C([N+](=O)[O-])CO1 | 273.8